## Conformers, calculated (gas phase, atoms numbered as in the SMILES, hydrogens last, from a machine-learned potential, ±0.004 eV)

### CC(=O)NCO[SiH2]N(C)C

| conformer | shape | relative energy (eV) |
| --- | --- | --- |
| 1 | C1-C2-N4-C5 -172°; C2-N4-C5-O6 88°; N4-C5-O6-Si7 -127°; C5-O6-Si7-N8 60°; O6-Si7-N8-C9 -90° | 0.000 |
| 2 | C1-C2-N4-C5 -18°; C2-N4-C5-O6 -76°; N4-C5-O6-Si7 146°; C5-O6-Si7-N8 -68°; O6-Si7-N8-C9 95° | 0.130 |
| 3 | C1-C2-N4-C5 179°; C2-N4-C5-O6 168°; N4-C5-O6-Si7 -180°; C5-O6-Si7-N8 59°; O6-Si7-N8-C9 71° | 0.158 |
| 4 | C1-C2-N4-C5 -179°; C2-N4-C5-O6 -172°; N4-C5-O6-Si7 -174°; C5-O6-Si7-N8 -62°; O6-Si7-N8-C9 91° | 0.159 |
| 5 | C1-C2-N4-C5 -19°; C2-N4-C5-O6 -73°; N4-C5-O6-Si7 -179°; C5-O6-Si7-N8 176°; O6-Si7-N8-C9 80° | 0.184 |

### CN[C@]1(S)C[C@@H]1CO

| conformer | shape | relative energy (eV) |
| --- | --- | --- |
| 1 | C1-N2-C3-S4 67°; N2-C3-S4-H13 -79°; C5-C6-C7-O8 -22°; C6-C7-O8-H19 -51°; hydrogen bond O8-H···N2 2.00 Å | 0.000 |
| 2 | C1-N2-C3-S4 59°; N2-C3-S4-H13 77°; C5-C6-C7-O8 -147°; C6-C7-O8-H19 -177° | 0.088 |
| 3 | C1-N2-C3-S4 62°; N2-C3-S4-H13 -78°; C5-C6-C7-O8 -147°; C6-C7-O8-H19 -176° | 0.094 |
| 4 | C1-N2-C3-S4 73°; N2-C3-S4-H13 -77°; C5-C6-C7-O8 -143°; C6-C7-O8-H19 75° | 0.098 |
| 5 | C1-N2-C3-S4 61°; N2-C3-S4-H13 77°; C5-C6-C7-O8 85°; C6-C7-O8-H19 -57° | 0.133 |

### C=Cc1c[nH]c2cc(CO)ccc12

| conformer | shape | relative energy (eV) |
| --- | --- | --- |
| 1 | C1-C2-C3-C4 -178°; C7-C8-C9-O10 -36°; C8-C9-O10-H22 -58° | 0.000 |
| 2 | C1-C2-C3-C4 177°; C7-C8-C9-O10 -6°; C8-C9-O10-H22 178° | 0.032 |
| 3 | C1-C2-C3-C4 0°; C7-C8-C9-O10 -76°; C8-C9-O10-H22 -49° | 0.047 |
| 4 | C1-C2-C3-C4 174°; C7-C8-C9-O10 135°; C8-C9-O10-H22 172° | 0.066 |
| 5 | C1-C2-C3-C4 5°; C7-C8-C9-O10 -1°; C8-C9-O10-H22 -179° | 0.068 |

### CC(=O)N[C@]1(F)C[C@H]2NCS[C@@H]3CCCCC[C@@]23C1

| conformer | shape | relative energy (eV) |
| --- | --- | --- |
| 1 | C1-C2-N4-C5 169°; C2-N4-C5-F6 -72° | 0.000 |
| 2 | C1-C2-N4-C5 169°; C2-N4-C5-F6 -72° | 0.025 |
| 3 | C1-C2-N4-C5 179°; C2-N4-C5-F6 176° | 0.033 |
| 4 | C1-C2-N4-C5 -175°; C2-N4-C5-F6 67° | 0.053 |
| 5 | C1-C2-N4-C5 -14°; C2-N4-C5-F6 -60° | 0.077 |

### CC(=O)N[C@]1(F)C[C@@H]2NCS[C@H]3CCCCC[C@]23C1

| conformer | shape | relative energy (eV) |
| --- | --- | --- |
| 1 | C1-C2-N4-C5 168°; C2-N4-C5-F6 -67° | 0.000 |
| 2 | C1-C2-N4-C5 -168°; C2-N4-C5-F6 71° | 0.004 |
| 3 | C1-C2-N4-C5 169°; C2-N4-C5-F6 -66° | 0.004 |
| 4 | C1-C2-N4-C5 -173°; C2-N4-C5-F6 73° | 0.004 |
| 5 | C1-C2-N4-C5 -172°; C2-N4-C5-F6 72° | 0.062 |

### CO[C@H]1COC[C@H](Br)[C@H]1C(F)(F)F

| conformer | shape | relative energy (eV) |
| --- | --- | --- |
| 1 | C1-O2-C3-C4 76°; C7-C9-C10-F11 157°; O2 on C3 axial; Br8 on C7 equatorial; C10 on C9 equatorial | 0.000 |
| 2 | C1-O2-C3-C4 158°; C7-C9-C10-F11 -165°; O2 on C3 equatorial; Br8 on C7 axial; C10 on C9 axial | 0.081 |
| 3 | C1-O2-C3-C4 77°; C7-C9-C10-F11 72°; O2 on C3 equatorial; Br8 on C7 axial; C10 on C9 axial | 0.129 |
| 4 | C1-O2-C3-C4 -49°; C7-C9-C10-F11 168°; O2 on C3 axial; Br8 on C7 equatorial; C10 on C9 equatorial | 0.163 |
| 5 | C1-O2-C3-C4 84°; C7-C9-C10-F11 46° | 0.179 |